Conformers (calculated, gas phase, atoms numbered as in the SMILES, hydrogens last, ±0.004 eV):

O=C(O[C@H]1CCc2ccccc2C1)c1cnc2cscc2c1:

conformer,shape,ΔE (eV)
1,O1-C2-O3-C4 -2°; C2-O3-C4-C5 161°; O1-C2-C14-C15 176°,0.000
2,O1-C2-O3-C4 2°; C2-O3-C4-C5 78°; O1-C2-C14-C15 -180°,0.001
3,O1-C2-O3-C4 2°; C2-O3-C4-C5 82°; O1-C2-C14-C15 -178°,0.002
4,O1-C2-O3-C4 -1°; C2-O3-C4-C5 160°; O1-C2-C14-C15 -180°,0.010
5,O1-C2-O3-C4 -1°; C2-O3-C4-C5 159°; O1-C2-C14-C15 -1°,0.010

CC/C=C/C=C\Br:

conformer,shape,ΔE (eV)
1,C1-C2-C3-C4 0°; C3-C4-C5-C6 180°,0.000
2,C1-C2-C3-C4 -118°; C3-C4-C5-C6 -180°,0.001
3,C1-C2-C3-C4 120°; C3-C4-C5-C6 34°,0.173

CS(=O)(=O)[C@H]1c2[nH]ccc2C[C@H](/C=N/O)[C@@H]1NCc1ccnnc1:

conformer,shape,ΔE (eV)
1,C1-S2-C5-C6 154°; C11-C12-C13-N14 148°; C13-N14-O15-H36 176°; C12-C16-N17-C18 100°; C16-N17-C18-C19 -59°; hydrogen bond N7-H···O4 2.09 Å,0.000
2,C1-S2-C5-C6 160°; C11-C12-C13-N14 151°; C13-N14-O15-H36 176°; C12-C16-N17-C18 81°; C16-N17-C18-C19 81°; hydrogen bond N7-H···O3 2.07 Å,0.007
3,C1-S2-C5-C6 155°; C11-C12-C13-N14 -146°; C13-N14-O15-H36 -178°; C12-C16-N17-C18 93°; C16-N17-C18-C19 -60°; hydrogen bond N7-H···O3 2.11 Å; hydrogen bond N17-H···N14 2.30 Å,0.036
4,C1-S2-C5-C6 -61°; C11-C12-C13-N14 151°; C13-N14-O15-H36 178°; C12-C16-N17-C18 68°; C16-N17-C18-C19 66°; hydrogen bond N7-H···O4 2.07 Å,0.036
5,C1-S2-C5-C6 -52°; C11-C12-C13-N14 9°; C13-N14-O15-H36 179°; C12-C16-N17-C18 149°; C16-N17-C18-C19 66°,0.076

CS(=O)(=O)[C@H]1c2[nH]ccc2C[C@H](/C=N\O)[C@H]1NCc1ccnnc1:

conformer,shape,ΔE (eV)
1,C1-S2-C5-C6 171°; C11-C12-C13-N14 160°; C13-N14-O15-H36 -176°; C12-C16-N17-C18 -87°; C16-N17-C18-C19 -62°; hydrogen bond N7-H···O4 2.18 Å; hydrogen bond N17-H···O3 2.00 Å,0.000
2,C1-S2-C5-C6 -46°; C11-C12-C13-N14 157°; C13-N14-O15-H36 -177°; C12-C16-N17-C18 -59°; C16-N17-C18-C19 -50°; hydrogen bond N17-H···O3 2.17 Å,0.005
3,C1-S2-C5-C6 -47°; C11-C12-C13-N14 156°; C13-N14-O15-H36 -179°; C12-C16-N17-C18 -61°; C16-N17-C18-C19 100°; hydrogen bond N7-H···O3 2.29 Å; hydrogen bond N17-H···O4 2.13 Å,0.067
4,C1-S2-C5-C6 151°; C11-C12-C13-N14 -64°; C13-N14-O15-H36 176°; C12-C16-N17-C18 -93°; C16-N17-C18-C19 -68°,0.159
5,C1-S2-C5-C6 91°; C11-C12-C13-N14 160°; C13-N14-O15-H36 -179°; C12-C16-N17-C18 -62°; C16-N17-C18-C19 -62°,0.178

CO/C(CCO)=N/CCC(C)=O:

conformer,shape,ΔE (eV)
1,C1-O2-C3-C4 -178°; O2-C3-C4-C5 71°; C3-C4-C5-O6 -70°; C4-C5-O6-H20 40°; C3-N7-C8-C9 -118°,0.000
2,C1-O2-C3-C4 179°; O2-C3-C4-C5 9°; C3-C4-C5-O6 -68°; C4-C5-O6-H20 64°; C3-N7-C8-C9 -173°,0.037
3,C1-O2-C3-C4 -179°; O2-C3-C4-C5 -45°; C3-C4-C5-O6 75°; C4-C5-O6-H20 -54°; C3-N7-C8-C9 176°,0.051
4,C1-O2-C3-C4 179°; O2-C3-C4-C5 -53°; C3-C4-C5-O6 74°; C4-C5-O6-H20 -51°; C3-N7-C8-C9 -179°,0.056
5,C1-O2-C3-C4 177°; O2-C3-C4-C5 -88°; C3-C4-C5-O6 179°; C4-C5-O6-H20 180°; C3-N7-C8-C9 103°,0.115

CO/C(CCO)=N\CCC(C)=O:

conformer,shape,ΔE (eV)
1,C1-O2-C3-C4 -25°; O2-C3-C4-C5 180°; C3-C4-C5-O6 61°; C4-C5-O6-H20 -62°; C3-N7-C8-C9 -126°; hydrogen bond O6-H···N7 2.06 Å,0.000
2,C1-O2-C3-C4 -5°; O2-C3-C4-C5 174°; C3-C4-C5-O6 62°; C4-C5-O6-H20 -60°; C3-N7-C8-C9 -171°; hydrogen bond O6-H···N7 2.03 Å,0.000
3,C1-O2-C3-C4 9°; O2-C3-C4-C5 176°; C3-C4-C5-O6 63°; C4-C5-O6-H20 -61°; C3-N7-C8-C9 165°; hydrogen bond O6-H···N7 2.09 Å,0.012
4,C1-O2-C3-C4 -2°; O2-C3-C4-C5 175°; C3-C4-C5-O6 64°; C4-C5-O6-H20 -68°; C3-N7-C8-C9 176°; hydrogen bond O6-H···N7 2.14 Å,0.049
5,C1-O2-C3-C4 4°; O2-C3-C4-C5 -176°; C3-C4-C5-O6 -62°; C4-C5-O6-H20 63°; C3-N7-C8-C9 177°; hydrogen bond O6-H···N7 2.07 Å,0.073